Calculated proton affinities of C=Cc1ccc(OC)cc1 (isolated molecules, 298.15 K, ±2 kJ/mol):

ion formed           atom  proton affinity (kJ/mol)
C=Cc1ccc([OH+]C)cc1  O     787.0